A relaxed molecule, computed positions (Å). Atoms in the order of the SMILES, hydrogens last

CN(C)CC(=O)[C@@H](O)c1ccc(Cl)cc1

{"atoms": ["C", "N", "C", "C", "C", "O", "C", "O", "C", "C", "C", "C", "Cl", "C", "C", "H", "H", "H", "H", "H", "H", "H", "H", "H", "H", "H", "H", "H", "H"],
 "positions": [[0.205, 1.772, -2.593], [-0.477, 0.832, -1.718], [-1.699, 0.35, -2.34], [-0.768, 1.453, -0.44], [0.483, 1.661, 0.381], [0.685, 2.682, 1.002], [1.5, 0.522, 0.464], [2.606, 0.949, 1.211], [0.837, -0.694, 1.078], [0.288, -1.69, 0.273], [-0.347, -2.789, 0.838], [-0.429, -2.883, 2.221], [-1.213, -4.253, 2.936], [0.114, -1.903, 3.042], [0.747, -0.81, 2.463], [-0.41, 2.657, -2.811], [0.453, 1.28, -3.532], [1.132, 2.111, -2.131], [-1.457, -0.131, -3.286], [-2.415, 1.161, -2.538], [-2.176, -0.382, -1.689], [-1.415, 0.784, 0.134], [-1.276, 2.423, -0.533], [1.804, 0.272, -0.556], [2.394, 1.847, 1.502], [0.357, -1.599, -0.802], [-0.764, -3.571, 0.221], [0.045, -2.002, 4.115], [1.193, -0.05, 3.089]]}

Angles: C1–N2–C3 111°, C1–N2–C4 110°, C3–N2–C4 111°, N2–C4–C5 112°, C4–C5–O6 122°, C4–C5–C7 119°, O6–C5–C7 119°, C5–C7–O8 109°, C5–C7–C9 109°, O8–C7–C9 112°, C7–C9–C10 121°, C7–C9–C15 120°, C10–C9–C15 119°, C9–C10–C11 121°, C10–C11–C12 119°, C11–C12–Cl13 119°, C11–C12–C14 121°, Cl13–C12–C14 119°, C12–C14–C15 119°, C9–C15–C14 121°